# Tautomers (computed, isolated molecules, 298.15 K, ±1.5 to 4 kJ/mol)

tautomer A,tautomer B,ΔH (A to B) (kJ/mol),ΔG (A to B) (kJ/mol)
CC(=O)Nc1c(CN)cccc1C(N)=O,CC(O)=Nc1c(CN)cccc1C(N)=O,44.3,43.6
CC(=O)Nc1c(CN)cccc1C(N)=O,C=C(O)Nc1c(CN)cccc1C(N)=O,96.0,98.8
CC(=O)Nc1c(CN)cccc1C(N)=O,C=C(O)Nc1c(CN)cccc1C(=N)O,160.8,161.8
C#Cc1nnc(CC2CCCc3ncncc32)nc1OC,C#CC1=C(OC)NC(C=C2CCCc3ncncc32)=NN1,113.1,110.8
C#Cc1nnc(CC2CCCc3ncncc32)nc1OC,C#CC1=NNC(=CC2CCCc3ncncc32)N=C1OC,57.0,53.7
C#Cc1nnc(CC2CCCc3ncncc32)nc1OC,C#CC1=C(OC)NC(=CC2CCCc3ncncc32)N=N1,125.3,122.3
C#Cc1nnc(CC2CCCc3ncncc32)nc1OC,C#CC1=C(OC)N=C(C=C2CCCc3ncncc32)NN1,122.8,117.6
CSc1cc(O)nc(S(C)(=O)=O)c1,CSc1cc(S(C)(=O)=O)[nH]c(=O)c1,13.4,12.5
CCC1CC1C(N)=O,CCC1CC1=C(N)O,150.2,150.4
CCC1CC1C(N)=O,CCC1CC1C(=N)O,55.5,59.0
CC(C)(C)C(N)NC(=O)c1ccccc1,CC(C)(C)C(N)N=C(O)c1ccccc1,35.8,38.6
NCc1cccc(C(=O)CO)c1,NCc1cccc(C(O)C=O)c1,24.8,25.0
NCc1cccc(C(=O)CO)c1,NCc1cccc(C(O)=CO)c1,45.2,43.5